Distorted molecules: calculated forces (eV/Å, ±0.009) and positions (Å); atoms in the order of the SMILES, hydrogens last

ClCCSSCCl

Energy above the relaxed shape: 0.671 eV

13
forces, positions
Cl -0.003 0.006 0.018 -0.240 0.193 3.424
C 0.001 -0.013 -0.009 0.018 -0.748 1.927
C -0.036 0.000 0.000 -0.931 -0.272 0.853
S 0.020 0.058 0.001 -0.706 -1.204 -0.691
S 0.224 -0.682 0.058 1.127 -0.610 -1.336
C 1.268 -4.494 -3.316 0.741 0.810 -2.363
Cl -1.764 6.206 3.883 0.377 2.113 -1.566
H 0.006 0.002 -0.006 1.051 -0.598 1.631
H -0.006 0.003 -0.008 -0.145 -1.793 2.171
H 0.010 0.008 0.014 -1.967 -0.462 1.138
H -0.008 -0.012 0.018 -0.810 0.789 0.658
H 0.106 -0.543 -0.306 1.634 1.022 -2.945
H 0.184 -0.539 -0.350 -0.097 0.583 -3.011

COC(=O)C1CC1

Energy above the relaxed shape: 0.260 eV

15
forces, positions
C 0.285 1.127 -0.095 -1.460 -2.134 1.039
O 0.187 0.332 -0.782 -0.976 -0.775 1.087
C 0.500 -2.672 -1.018 -0.185 -0.408 0.048
O -0.825 1.829 1.691 0.158 -1.217 -0.835
C -0.917 0.886 -0.155 0.285 0.970 0.157
C 1.230 2.350 0.880 1.638 1.251 -0.388
C -0.073 -2.283 -0.168 0.477 1.719 -1.190
H 0.762 -0.680 0.009 -0.640 -2.801 1.093
H -0.271 0.022 -0.343 -2.018 -2.321 0.141
H -0.642 -0.300 0.597 -2.054 -2.191 1.915
H 0.471 -0.387 -0.393 -0.138 1.555 0.984
H -0.831 -1.439 -0.765 2.225 2.075 0.143
H 0.150 -0.362 -0.120 2.213 0.428 -0.749
H -0.190 1.179 0.093 0.207 2.730 -1.217
H 0.166 0.396 0.569 0.218 1.120 -2.077

C#C[C@H](C[C@@H]1CO1)OC(C)=O

Energy above the relaxed shape: 1.166 eV

21
forces, positions
C 0.021 -0.043 0.011 -0.995 3.628 -0.415
C 0.018 0.059 0.026 -0.610 2.538 -0.077
C -0.214 -0.254 -0.069 -0.095 1.229 0.318
C 0.003 0.047 0.011 1.049 0.783 -0.589
C -0.012 0.030 -0.004 1.610 -0.552 -0.197
C -0.011 -0.002 0.029 2.186 -1.449 -1.195
O 0.001 -0.023 0.010 0.885 -1.699 -0.657
O -0.242 0.991 -1.287 -1.173 0.284 0.220
C -10.899 -0.190 -13.362 -1.200 -0.681 1.168
C -0.434 -0.066 -0.505 -2.247 -1.699 0.849
O 11.763 -0.533 15.137 -0.546 -0.704 2.002
H -0.011 0.017 -0.009 -1.346 4.586 -0.706
H 0.041 0.059 0.009 0.239 1.259 1.355
H -0.011 -0.002 0.008 0.689 0.738 -1.617
H 0.044 0.006 -0.007 1.834 1.539 -0.538
H 0.016 -0.005 -0.016 1.949 -0.646 0.830
H -0.001 0.010 -0.013 2.195 -1.143 -2.234
H 0.015 -0.013 0.004 2.945 -2.160 -0.901
H 0.002 -0.004 0.037 -2.438 -2.308 1.725
H -0.043 -0.012 0.007 -1.862 -2.324 0.044
H -0.045 -0.074 -0.016 -3.156 -1.217 0.502

O=C=CC[N+](=O)[O-]

Energy above the relaxed shape: 1.162 eV

10
forces, positions
O 0.033 -0.033 0.041 2.199 -1.775 0.967
C -0.006 0.032 -0.041 1.564 -1.079 0.296
C -0.198 0.043 0.064 0.863 -0.267 -0.471
C -0.386 -0.470 0.749 -0.081 0.720 0.118
N 6.932 7.227 -15.058 -1.558 0.155 0.115
O 0.043 -0.783 2.784 -2.021 0.316 -1.101
O -6.329 -5.933 11.347 -2.004 -0.282 0.987
H -0.027 -0.008 0.002 0.957 -0.385 -1.539
H -0.362 -0.172 0.002 -0.065 1.659 -0.428
H 0.302 0.098 0.111 0.085 0.880 1.177

CC(=O)/C=C\C=C\OC(F)(F)F

Energy above the relaxed shape: 1.220 eV

19
forces, positions
C -0.473 3.080 -0.480 1.734 -3.233 1.741
C 0.152 0.263 1.719 1.315 -1.898 0.998
O -0.453 -0.922 -0.054 2.143 -1.056 0.674
C -0.741 -3.656 1.193 -0.165 -1.634 0.905
C 1.300 3.191 -1.847 -0.761 -0.633 0.300
C -3.690 -1.828 1.082 -0.030 0.536 -0.350
C -3.377 -4.911 2.516 -0.750 1.518 -0.885
O 1.580 5.865 -2.769 -0.197 2.539 -1.375
C 0.569 0.262 -2.019 -1.033 3.538 -1.821
F 0.715 0.673 0.597 -1.839 3.994 -0.892
F 1.122 0.077 0.151 -1.895 3.099 -2.772
F -1.751 -1.888 1.554 -0.232 4.522 -2.390
H -0.151 -1.986 -1.327 1.323 -3.968 1.142
H -0.002 0.347 0.529 1.197 -3.336 2.669
H 0.187 -0.406 -0.041 2.803 -3.206 1.859
H 1.846 1.546 -0.629 -0.905 -2.459 1.308
H -0.670 -0.112 0.077 -1.823 -0.575 0.238
H 2.916 0.132 0.027 0.973 0.584 -0.227
H 0.924 0.272 -0.277 -1.862 1.441 -0.857

COC(=O)[C@@H]1CC[C@H](C(N)=O)CC1

Energy above the relaxed shape: 2.793 eV

28
forces, positions
C -1.833 1.150 0.888 -0.462 -4.345 -0.699
O -3.978 -3.984 -2.903 -0.525 -2.893 -0.953
C -7.020 4.716 -5.866 0.315 -2.137 -0.378
O 10.557 -4.494 8.731 1.105 -2.491 0.289
C 0.274 1.534 -2.036 0.021 -0.734 -0.663
C -0.005 1.573 -3.075 1.230 0.104 -0.285
C 0.792 -2.246 -1.659 0.937 1.629 -0.683
C 2.159 4.092 0.515 -0.258 2.094 0.060
C -1.117 -0.773 3.366 -0.040 2.273 1.552
N 1.736 0.726 -6.843 1.046 3.000 1.990
O 1.455 0.673 -2.060 -0.842 1.847 2.422
C -6.409 -2.030 3.340 -1.326 1.249 -0.286
C 0.273 0.466 -3.232 -1.210 -0.245 0.073
H -0.107 -0.094 -0.235 -0.570 -4.483 0.381
H 0.749 1.139 0.388 -1.273 -4.900 -1.242
H 1.744 -0.641 -0.673 0.474 -4.702 -0.965
H 0.033 -0.486 1.667 -0.128 -0.570 -1.800
H 0.359 -0.167 1.266 1.467 0.041 0.738
H -0.513 0.209 0.865 2.090 -0.229 -0.923
H 0.458 -0.076 2.157 0.739 1.692 -1.840
H 0.834 0.806 -0.094 1.826 2.151 -0.436
H 0.029 -1.381 -0.041 -0.464 3.192 -0.216
H -2.548 -1.344 2.369 1.794 3.388 1.255
H 0.251 0.172 3.211 1.284 3.141 2.895
H 0.143 0.114 -2.435 -1.771 1.395 -1.210
H 1.293 -0.087 -0.331 -2.263 1.551 0.316
H 0.076 0.556 -0.077 -2.077 -0.857 -0.210
H 0.317 -0.119 2.799 -1.054 -0.373 1.074

COC(=O)c1ccc(N(C)C)s1

Energy above the relaxed shape: 1.395 eV

23
forces, positions
C -1.350 4.283 0.314 3.631 0.375 -2.949
O 0.749 -0.924 0.680 2.394 0.380 -2.179
C 5.370 0.114 0.990 2.590 -0.019 -0.897
O -4.563 0.648 -2.179 3.779 -0.250 -0.403
C -1.634 -0.801 2.517 1.425 -0.013 -0.109
C -4.696 1.495 -3.877 1.375 -0.331 1.299
C 1.086 0.299 -0.701 -0.028 -0.272 1.751
C 1.909 -0.461 -0.738 -0.953 0.106 0.760
N -0.624 -0.726 0.789 -2.289 0.308 0.875
C 1.803 -3.562 0.813 -3.084 0.179 -0.331
C 2.162 2.253 -0.658 -2.901 -0.295 2.102
S 0.858 -0.406 2.625 -0.175 0.293 -0.872
H 0.562 -0.361 0.354 3.259 0.677 -3.942
H 1.090 -1.955 0.058 4.085 -0.545 -2.913
H -0.653 -1.568 -0.826 4.274 1.223 -2.508
H 1.702 -0.451 1.028 2.189 -0.519 1.897
H 0.175 0.026 -0.442 -0.328 -0.440 2.787
H 0.962 1.231 -1.585 -2.716 0.779 -1.085
H -0.382 1.603 0.243 -3.045 -0.926 -0.675
H -2.614 0.510 0.505 -4.031 0.493 -0.120
H 0.228 -1.127 -0.170 -2.866 -1.350 2.175
H -1.955 0.388 0.102 -3.869 0.074 2.135
H -0.187 -0.510 0.157 -2.361 0.198 2.916

C[S@](=O)[C@H](O)[C@@H](O)CB(O)O

Energy above the relaxed shape: 0.883 eV

22
forces, positions
C 1.444 -1.770 1.223 0.967 -1.523 -1.871
S -0.118 -1.052 1.487 -0.725 -1.732 -1.466
O -0.842 -0.060 -1.486 -1.412 -1.825 -2.756
C 1.117 0.691 0.155 -1.166 -0.059 -0.964
O -1.853 -1.242 -1.839 -1.041 0.749 -2.096
C 3.297 1.148 0.415 -0.250 0.539 0.040
O -1.167 1.857 -1.928 -0.650 1.862 0.369
C -0.253 0.308 -0.474 -0.163 -0.179 1.384
B -2.600 2.810 -2.578 0.755 0.480 2.505
O 0.788 -2.001 0.969 1.295 -0.281 3.409
O 0.727 0.680 0.529 0.830 1.846 2.554
H 0.200 1.720 -1.344 1.095 -0.670 -2.439
H -0.486 0.435 0.178 1.300 -2.420 -2.426
H -0.517 -0.020 -0.168 1.623 -1.460 -0.984
H -0.675 -0.082 -0.450 -2.135 -0.111 -0.482
H 1.041 1.188 1.500 -1.491 0.200 -2.844
H -1.696 -0.682 0.772 0.806 0.679 -0.451
H 0.424 -1.601 1.728 -0.814 2.415 -0.468
H -0.091 -1.205 -0.282 0.268 -1.142 1.247
H 0.448 -0.231 0.319 -1.215 -0.268 1.705
H 0.590 0.602 0.847 1.797 0.186 4.051
H 0.219 -1.493 0.427 0.400 2.432 1.894